# Calculated conformers (isolated molecules, atoms numbered as in the SMILES, hydrogens last, from a machine-learned potential, ±0.004 eV)

## CCC1(CC)CCN[C@H](SC[C@@H]2CCCC[C@@H]2NC)C1

| conformer | shape | relative energy (eV) |
| --- | --- | --- |
| 1 | C1-C2-C3-C4 -64°; C2-C3-C4-C5 -172°; N8-C9-S10-C11 -64°; C9-S10-C11-C12 160°; S10-C11-C12-C13 -57°; C2 on C3 axial; C4 on C3 equatorial; S10 on C9 equatorial; C11 on C12 axial; N18 on C17 equatorial | 0.000 |
| 2 | C1-C2-C3-C4 89°; C2-C3-C4-C5 -59°; N8-C9-S10-C11 -65°; C9-S10-C11-C12 136°; S10-C11-C12-C13 62°; C2 on C3 equatorial; C4 on C3 axial; S10 on C9 equatorial; C11 on C12 axial; N18 on C17 equatorial | 0.006 |
| 3 | C1-C2-C3-C4 -56°; C2-C3-C4-C5 -55°; N8-C9-S10-C11 79°; C9-S10-C11-C12 -81°; S10-C11-C12-C13 -74° | 0.020 |
| 4 | C1-C2-C3-C4 -52°; C2-C3-C4-C5 -168°; N8-C9-S10-C11 71°; C9-S10-C11-C12 173°; S10-C11-C12-C13 -69° | 0.024 |
| 5 | C1-C2-C3-C4 -88°; C2-C3-C4-C5 60°; N8-C9-S10-C11 -64°; C9-S10-C11-C12 162°; S10-C11-C12-C13 -56°; C2 on C3 equatorial; C4 on C3 axial; S10 on C9 equatorial; C11 on C12 axial; N18 on C17 equatorial | 0.072 |

## O=[N+]([O-])c1ccc(Cc2ccccc2)cn1

| conformer | shape | relative energy (eV) |
| --- | --- | --- |
| 1 | O1-N2-C4-C5 -3°; C6-C7-C8-C9 -64°; C7-C8-C9-C10 -70° | 0.000 |
| 2 | O1-N2-C4-C5 -4°; C6-C7-C8-C9 131°; C7-C8-C9-C10 118° | 0.017 |
| 3 | O1-N2-C4-C5 -1°; C6-C7-C8-C9 -149°; C7-C8-C9-C10 68° | 0.018 |

## C[C@H](/C=N/O)[C@H]1CCCC[C@H]1NN

| conformer | shape | relative energy (eV) |
| --- | --- | --- |
| 1 | C1-C2-C3-N4 124°; C3-N4-O5-H19 -179°; C1-C2-C6-C7 83°; C10-C11-N12-N13 -69°; C11-N12-N13-H31 86°; C2 on C6 equatorial; N12 on C11 axial | 0.000 |
| 2 | C1-C2-C3-N4 -15°; C3-N4-O5-H19 -179°; C1-C2-C6-C7 -173°; C10-C11-N12-N13 -71°; C11-N12-N13-H31 87°; C2 on C6 equatorial; N12 on C11 axial | 0.026 |
| 3 | C1-C2-C3-N4 -18°; C3-N4-O5-H19 -179°; C1-C2-C6-C7 53°; C10-C11-N12-N13 -168°; C11-N12-N13-H31 -161°; C2 on C6 axial; N12 on C11 equatorial | 0.113 |
| 4 | C1-C2-C3-N4 -11°; C3-N4-O5-H19 -177°; C1-C2-C6-C7 -55°; C10-C11-N12-N13 -136°; C11-N12-N13-H31 87°; C2 on C6 equatorial; N12 on C11 axial | 0.135 |

## C[C@H](/C=N/O)[C@H]1CCCC[C@@H]1NN

| conformer | shape | relative energy (eV) |
| --- | --- | --- |
| 1 | C1-C2-C3-N4 124°; C3-N4-O5-H19 179°; C1-C2-C6-C7 56°; C10-C11-N12-N13 -72°; C11-N12-N13-H31 -94°; C2 on C6 equatorial; N12 on C11 equatorial | 0.000 |
| 2 | C1-C2-C3-N4 -15°; C3-N4-O5-H19 -179°; C1-C2-C6-C7 56°; C10-C11-N12-N13 -61°; C11-N12-N13-H31 -155°; C2 on C6 equatorial; N12 on C11 equatorial | 0.029 |
| 3 | C1-C2-C3-N4 121°; C3-N4-O5-H19 -180°; C1-C2-C6-C7 66°; C10-C11-N12-N13 65°; C11-N12-N13-H31 150°; C2 on C6 equatorial; N12 on C11 equatorial | 0.076 |
| 4 | C1-C2-C3-N4 120°; C3-N4-O5-H19 179°; C1-C2-C6-C7 67°; C10-C11-N12-N13 -60°; C11-N12-N13-H31 -88°; C2 on C6 equatorial; N12 on C11 equatorial | 0.089 |
| 5 | C1-C2-C3-N4 -1°; C3-N4-O5-H19 -177°; C1-C2-C6-C7 -72°; C10-C11-N12-N13 135°; C11-N12-N13-H31 95°; C2 on C6 equatorial; N12 on C11 equatorial; hydrogen bond N13-H···N4 2.20 Å | 0.089 |